Proton affinities of C#Cc1cc(C2CC2)ccn1, calculated (isolated molecules, 298.15 K, machine-learned potential, ±0.02 eV)

ion formed: atom | proton affinity (eV)
- C#Cc1cc(C2CC2)cc[nH+]1: N | 9.953